Calculated heats of reaction (gas phase, 298.15 K, ±2 kJ/mol):

reaction: ΔH (kJ/mol)
COCC(C)(O)C#N + C ⇌ CC(O)C#N + CCOC: 31.4
COCC(C)(O)C#N + ClCl ⇌ CC(O)(C#N)COCCl + Cl: -130.6
COCC(C)(O)C#N + ClCl ⇌ COCC(O)(C#N)CCl + Cl: -105.2
COCC(C)(O)C#N ⇌ C=C(C#N)COC + O: 49.0
COCC(O)C#N + C ⇌ C#N + COCC(C)O: 14.0
COCC(O)C#N + ClCl ⇌ COC(Cl)C(O)C#N + Cl: -133.1
COCC(O)C#N ⇌ COC=CC#N + O: 4.2
COCC(O)C#N ⇌ COCC(=O)C#N + [H][H]: 94.7
CP(C)C(C)(O)C#N + ClCl ⇌ CP(C)C(O)(C#N)CCl + Cl: -115.1
CP(C)C(C)(O)C#N ⇌ C=C(C#N)P(C)C + O: 27.7
CP(C)C(C)(O)C#N + ClCl ⇌ CP(CCl)C(C)(O)C#N + Cl: -111.1
CP(C)C(C)(O)C#N + C ⇌ CC#N + CC(O)P(C)C: 8.9
CP(C)CC(O)(O)C#N + C ⇌ CC(O)(O)C#N + CP(C)C: 13.8
CP(C)CC(O)(O)C#N + ClCl ⇌ CP(CCl)CC(O)(O)C#N + Cl: -111.7
CP(C)CC(O)(O)C#N + ClCl ⇌ CP(C)C(Cl)C(O)(O)C#N + Cl: -108.1
CP(C)CC(O)(O)C#N + O ⇌ CP(C)CC(O)(O)C(N)=O: -102.8